**Effects of one substituent (calculated, gas phase, 298.15 K, ±2 kJ/mol)**

Bond dissociation enthalpy:

| substituent | molecule | product | bond dissociation enthalpy (kJ/mol) |
| --- | --- | --- | --- |
| dimethylamino | CN(C)CNC(=O)c1ccccc1 | CN(C)CN[C]=O + [c]1ccccc1 | 420.3 |
| cyclopropyl | O=C(NCC1CC1)c1ccccc1 | O=[C]NCC1CC1 + [c]1ccccc1 | 421.6 |
| methoxy | COCNC(=O)c1ccccc1 | COCN[C]=O + [c]1ccccc1 | 421.8 |
| ethyl | CCCNC(=O)c1ccccc1 | CCCN[C]=O + [c]1ccccc1 | 422.1 |
| methyl | CCNC(=O)c1ccccc1 | CCN[C]=O + [c]1ccccc1 | 422.2 |
| H | CNC(=O)c1ccccc1 | CN[C]=O + [c]1ccccc1 | 422.3 |
| tert-butyl | CC(C)(C)CNC(=O)c1ccccc1 | CC(C)(C)CN[C]=O + [c]1ccccc1 | 422.5 |
| vinyl | C=CCNC(=O)c1ccccc1 | C=CCN[C]=O + [c]1ccccc1 | 422.6 |
| isopropyl | CC(C)CNC(=O)c1ccccc1 | CC(C)CN[C]=O + [c]1ccccc1 | 422.7 |
| aminomethyl | NCCNC(=O)c1ccccc1 | NCCN[C]=O + [c]1ccccc1 | 422.9 |
| amino | NCNC(=O)c1ccccc1 | NCN[C]=O + [c]1ccccc1 | 423.0 |
| methylthio | CSCNC(=O)c1ccccc1 | CSCN[C]=O + [c]1ccccc1 | 423.8 |
| phenyl | O=C(NCc1ccccc1)c1ccccc1 | O=[C]NCc1ccccc1 + [c]1ccccc1 | 423.9 |
| fluoro | O=C(NCF)c1ccccc1 | O=[C]NCF + [c]1ccccc1 | 424.4 |
| ethynyl | C#CCNC(=O)c1ccccc1 | C#CCN[C]=O + [c]1ccccc1 | 424.6 |
| benzyl | O=C(NCCc1ccccc1)c1ccccc1 | O=[C]NCCc1ccccc1 + [c]1ccccc1 | 425.9 |
| acetoxy | CC(=O)OCNC(=O)c1ccccc1 | CC(=O)OCN[C]=O + [c]1ccccc1 | 426.3 |
| hydroxymethyl | O=C(NCCO)c1ccccc1 | O=[C]NCCO + [c]1ccccc1 | 426.6 |
| acetyl | CC(=O)CNC(=O)c1ccccc1 | CC(=O)CN[C]=O + [c]1ccccc1 | 426.7 |
| methoxycarbonyl | COC(=O)CNC(=O)c1ccccc1 | COC(=O)CN[C]=O + [c]1ccccc1 | 426.7 |
| chloro | O=C(NCCl)c1ccccc1 | O=[C]NCCl + [c]1ccccc1 | 427.3 |
| formyl | O=CCNC(=O)c1ccccc1 | O=[C]NCC=O + [c]1ccccc1 | 427.3 |
| carboxy | O=C(O)CNC(=O)c1ccccc1 | O=[C]NCC(=O)O + [c]1ccccc1 | 427.4 |
| trifluoromethyl | O=C(NCC(F)(F)F)c1ccccc1 | O=[C]NCC(F)(F)F + [c]1ccccc1 | 428.0 |
| carbamoyl | NC(=O)CNC(=O)c1ccccc1 | NC(=O)CN[C]=O + [c]1ccccc1 | 428.4 |
| bromo | O=C(NCBr)c1ccccc1 | O=[C]NCBr + [c]1ccccc1 | 428.5 |
| mercapto | O=C(NCS)c1ccccc1 | O=[C]NCS + [c]1ccccc1 | 428.5 |
| acetamido | CC(=O)NCNC(=O)c1ccccc1 | CC(=O)NCN[C]=O + [c]1ccccc1 | 428.5 |
| cyano | N#CCNC(=O)c1ccccc1 | N#CCN[C]=O + [c]1ccccc1 | 428.6 |
| hydroxy | O=C(NCO)c1ccccc1 | O=[C]NCO + [c]1ccccc1 | 429.6 |
| methylsulfonyl | CS(=O)(=O)CNC(=O)c1ccccc1 | CS(=O)(=O)CN[C]=O + [c]1ccccc1 | 432.2 |
| nitro | O=C(NC[N+](=O)[O-])c1ccccc1 | O=[C]NC[N+](=O)[O-] + [c]1ccccc1 | 434.5 |

Deprotonation enthalpy:

| substituent | molecule | product | deprotonation enthalpy (kJ/mol) |
| --- | --- | --- | --- |
| formyl | CC#CCC(C=O)C(=O)O | CC#CCC(C=O)C(=O)[O-] | 1385.9 |
| 4-(trifluoromethyl)phenyl | CC#CCC(C(=O)O)c1ccc(C(F)(F)F)cc1 | CC#CCC(C(=O)[O-])c1ccc(C(F)(F)F)cc1 | 1392.4 |
| 2-thienyl | CC#CCC(C(=O)O)c1cccs1 | CC#CCC(C(=O)[O-])c1cccs1 | 1404.7 |
| methylthio | CC#CCC(SC)C(=O)O | CC#CCC(SC)C(=O)[O-] | 1414.4 |
| dimethylamino | CC#CCC(C(=O)O)N(C)C | CC#CCC(C(=O)[O-])N(C)C | 1428.4 |
| H | CC#CCCC(=O)O | CC#CCCC(=O)[O-] | 1436.5 |

Proton affinity:

| substituent | molecule | product | proton affinity (kJ/mol) |
| --- | --- | --- | --- |
| H | O=CC(=O)c1ccc(F)cc1 | O=CC(=[OH+])c1ccc(F)cc1 | 828.7 |
| silyl | O=C([SiH3])C(=O)c1ccc(F)cc1 | O=C([SiH3])C(=[OH+])c1ccc(F)cc1 | 835.1 |
| methylsulfonyl | CS(=O)(=O)C(=O)C(=O)c1ccc(F)cc1 | CS(=O)(=O)C(=O)C(=[OH+])c1ccc(F)cc1 | 835.4 |
| ethynyl | C#CC(=O)C(=O)c1ccc(F)cc1 | C#CC(=O)C(=[OH+])c1ccc(F)cc1 | 835.8 |
| benzyl | O=C(Cc1ccccc1)C(=O)c1ccc(F)cc1 | O=C(Cc1ccccc1)C(=[OH+])c1ccc(F)cc1 | 843.5 |
| 4-aminophenyl | Nc1ccc(C(=O)C(=O)c2ccc(F)cc2)cc1 | Nc1ccc(C(=O)C(=[OH+])c2ccc(F)cc2)cc1 | 877.6 |